# Isomers, calculated (gas phase, 298.15 K, ±1.5 kJ/mol)

## C6H12BrNO2

isomer: ΔH relative to the lowest isomer listed (kJ/mol)
- CC(C)(C)[C@H](Br)C[N+](=O)[O-]: 299.0
- COC(=O)CC[C@H](Br)CN: 40.6
- CC(C)COC(=O)NCBr: 2.9
- NCC[C@H](Br)CCC(=O)O: 0.0

## C9H16N2O3S

- C[C@H](O[C@@]1(C#N)S[C@@]1(O)CCO)N(C)C: 8.4
- C[C@H](O[C@@]1(C#N)S[C@]1(O)CCO)N(C)C: 4.6
- C[C@H](O[C@]1(C#N)S[C@]1(O)CCO)N(C)C: 4.5
- C[C@H](O[C@]1(C#N)S[C@@]1(O)CCO)N(C)C: 0.0